A relaxed molecule, calculated positions (nm). Atoms in the order of the SMILES, hydrogens last

Positions:
O1 -0.2373 -0.1434 -0.0370
C2 -0.1320 -0.1476 0.0582
C3 -0.0017 -0.1577 -0.0193
C4 0.0123 -0.0479 -0.1260
C5 0.0144 0.0918 -0.0713
C6 0.1236 0.1651 -0.0336
C7 0.0904 0.2943 0.0158
C8 -0.0442 0.3171 0.0144
S9 -0.1302 0.1821 -0.0466
C10 0.1144 -0.1553 0.0770
F11 0.1051 -0.2595 0.1644
F12 0.2317 -0.1709 0.0097
H13 -0.3203 -0.1355 0.0101
H14 -0.1319 -0.0569 0.1194
H15 -0.1422 -0.2339 0.1240
H16 0.0013 -0.2544 -0.0700
H17 0.1050 -0.0645 -0.1807
H18 -0.0699 -0.0594 -0.1962
H19 0.2246 0.1275 -0.0423
H20 0.1628 0.3667 0.0498
H21 -0.0970 0.4057 0.0452
H22 0.1214 -0.0635 0.1351

Bonds of each atom but hydrogen, with their lengths:
O1: C2 0.1420, H13 0.0958
C2: O1 0.1420, C3 0.1519, H14 0.1094, H15 0.1090
C3: C2 0.1519, C4 0.1537, C10 0.1509, H16 0.1092
C4: C3 0.1537, C5 0.1500, H17 0.1089, H18 0.1087
C5: C4 0.1500, C6 0.1368, S9 0.1723
C6: C5 0.1368, C7 0.1423, H19 0.1081
C7: C6 0.1423, C8 0.1365, H20 0.1079
C8: C7 0.1365, S9 0.1713, H21 0.1076
S9: C5 0.1723, C8 0.1713
C10: C3 0.1509, F11 0.1363, F12 0.1361, H22 0.1089
F11: C10 0.1363
F12: C10 0.1361

Aromatic bonds: C5:C6, C5:S9, C6:C7, C7:C8, C8:S9

SMILES: OC[C@@H](Cc1cccs1)C(F)F